## Computed bond lengths and angles (gas phase, atoms numbered as in the SMILES, hydrogens last)

### ON[C@H]1C[C@@H]2CC[C@H]3CCC[C@H](NCc4cc[nH]c4)N[C@H]3[C@H]2C1

bond: length (Å)
O1-N2: 1.450
N2-C3: 1.463
C3-C4: 1.551
C4-C5: 1.528
C5-C6: 1.517
C6-C7: 1.529
C7-C8: 1.532
C8-C9: 1.528
C9-C10: 1.528
C10-C11: 1.525
C11-C12: 1.526
C12-N13: 1.468
N13-C14: 1.467
C14-C15: 1.496
C15:C16: 1.425
C16:C17: 1.377
C17:N18: 1.368
N18:C19: 1.365
C12-N20: 1.452
N20-C21: 1.463
C21-C22: 1.528
C22-C23: 1.525
C23-C3: 1.545
C22-C5: 1.528
C21-C8: 1.546
C19:C15: 1.376

angle: value (degrees)
O1-N2-C3: 108.4
N2-C3-C4: 108.2
N2-C3-C23: 116.0
C4-C3-C23: 105.7
C3-C4-C5: 105.6
C4-C5-C6: 117.3
C4-C5-C22: 102.7
C6-C5-C22: 111.2
C5-C6-C7: 109.9
C6-C7-C8: 112.2
C7-C8-C9: 111.6
C7-C8-C21: 110.7
C9-C8-C21: 114.3
C8-C9-C10: 116.6

### C=C/C=C(/CC(C)=O)C(=O)Cl

bond: length (Å)
C1=C2: 1.340
C2-C3: 1.450
C3=C4: 1.349
C4-C5: 1.497
C5-C6: 1.521
C6-C7: 1.503
C6=O8: 1.209
C4-C9: 1.481
C9=O10: 1.186
C9-Cl11: 1.803

angle: value (degrees)
C1-C2-C3: 120.7
C2-C3-C4: 128.7
C3-C4-C5: 121.3
C3-C4-C9: 120.1
C5-C4-C9: 118.6
C4-C5-C6: 112.6
C5-C6-C7: 116.1
C5-C6-O8: 121.2
C7-C6-O8: 122.7
C4-C9-O10: 128.2
C4-C9-Cl11: 112.9
O10-C9-Cl11: 118.9

### CP(C)[C@]12CC[C@H](NO)[C@H]3CCOC[C@]31COC[C@H]2C(N)=O

bond: length (Å)
C1-P2: 1.842
P2-C3: 1.837
P2-C4: 1.923
C4-C5: 1.540
C5-C6: 1.524
C6-C7: 1.528
C7-N8: 1.465
N8-O9: 1.442
C7-C10: 1.539
C10-C11: 1.535
C11-C12: 1.517
C12-O13: 1.416
O13-C14: 1.417
C14-C15: 1.552
C15-C16: 1.542
C16-O17: 1.423
O17-C18: 1.408
C18-C19: 1.537
C19-C20: 1.524
C20-N21: 1.359
C20=O22: 1.218
C15-C4: 1.561
C19-C4: 1.561
C15-C10: 1.553

angle: value (degrees)
C1-P2-C3: 96.5
C1-P2-C4: 100.3
C3-P2-C4: 108.5
P2-C4-C5: 105.6
P2-C4-C15: 109.5
P2-C4-C19: 110.1
C5-C4-C15: 108.2
C5-C4-C19: 112.0
C15-C4-C19: 111.2
C4-C5-C6: 112.0
C5-C6-C7: 113.0
C6-C7-N8: 112.2
C6-C7-C10: 113.7
N8-C7-C10: 106.7

### CP(C)[C@]12CC[C@H](NO)[C@@H]3CCOC[C@]31COC[C@H]2C(N)=O

bond: length (Å)
C1-P2: 1.842
P2-C3: 1.849
P2-C4: 1.950
C4-C5: 1.538
C5-C6: 1.549
C6-C7: 1.553
C7-N8: 1.457
N8-O9: 1.446
C7-C10: 1.516
C10-C11: 1.521
C11-C12: 1.521
C12-O13: 1.417
O13-C14: 1.419
C14-C15: 1.561
C15-C16: 1.530
C16-O17: 1.426
O17-C18: 1.420
C18-C19: 1.556
C19-C20: 1.534
C20-N21: 1.358
C20=O22: 1.217
C15-C4: 1.573
C19-C4: 1.549
C15-C10: 1.552

angle: value (degrees)
C1-P2-C3: 93.2
C1-P2-C4: 112.1
C3-P2-C4: 100.0
P2-C4-C5: 103.8
P2-C4-C15: 114.7
P2-C4-C19: 105.4
C5-C4-C15: 106.0
C5-C4-C19: 120.0
C15-C4-C19: 107.3
C4-C5-C6: 112.3
C5-C6-C7: 114.8
C6-C7-N8: 116.9
C6-C7-C10: 107.7
N8-C7-C10: 112.5

### CP(C)[C@]12CC[C@H](NO)[C@@H]3CCOC[C@@]31COC[C@@H]2C(N)=O

bond: length (Å)
C1-P2: 1.837
P2-C3: 1.839
P2-C4: 1.909
C4-C5: 1.542
C5-C6: 1.521
C6-C7: 1.518
C7-N8: 1.468
N8-O9: 1.443
C7-C10: 1.537
C10-C11: 1.540
C11-C12: 1.523
C12-O13: 1.412
O13-C14: 1.418
C14-C15: 1.533
C15-C16: 1.559
C16-O17: 1.411
O17-C18: 1.416
C18-C19: 1.530
C19-C20: 1.527
C20-N21: 1.357
C20=O22: 1.221
C15-C4: 1.570
C19-C4: 1.558
C15-C10: 1.563

angle: value (degrees)
C1-P2-C3: 99.0
C1-P2-C4: 114.1
C3-P2-C4: 105.7
P2-C4-C5: 102.8
P2-C4-C15: 121.0
P2-C4-C19: 108.2
C5-C4-C15: 111.1
C5-C4-C19: 109.8
C15-C4-C19: 103.7
C4-C5-C6: 113.4
C5-C6-C7: 109.9
C6-C7-N8: 109.6
C6-C7-C10: 110.0
N8-C7-C10: 112.6

### C#CC[C@](N)(O)CC(C)=O

bond: length (Å)
C1#C2: 1.205
C2-C3: 1.459
C3-C4: 1.530
C4-N5: 1.443
C4-O6: 1.424
C4-C7: 1.526
C7-C8: 1.510
C8-C9: 1.503
C8=O10: 1.217

angle: value (degrees)
C1-C2-C3: 178.9
C2-C3-C4: 114.1
C3-C4-N5: 109.3
C3-C4-O6: 103.7
C3-C4-C7: 110.7
N5-C4-O6: 114.1
N5-C4-C7: 109.0
O6-C4-C7: 110.1
C4-C7-C8: 114.4
C7-C8-C9: 116.3
C7-C8-O10: 122.2
C9-C8-O10: 121.5